Conformers (calculated, gas phase, atoms numbered as in the SMILES, hydrogens last, ±0.4 kJ/mol)

CS(=O)(=O)[C@@]1(N)COc2c(B(O)O)cncc21

conformer  shape                                                                                                ΔE (kJ/mol)
1          C1-S2-C5-N6 65°; S2-C5-N6-H21 -178°; C9-C10-B11-O12 -180°; C10-B11-O12-H25 180°; C10-B11-O13-H26 1°  0.0
2          C1-S2-C5-N6 -56°; S2-C5-N6-H21 -59°; C9-C10-B11-O12 1°; C10-B11-O12-H25 1°; C10-B11-O13-H26 -179°    6.8
3          C1-S2-C5-N6 177°; S2-C5-N6-H21 55°; C9-C10-B11-O12 0°; C10-B11-O12-H25 -180°; C10-B11-O13-H26 180°   22.1
4          C1-S2-C5-N6 -60°; S2-C5-N6-H21 -59°; C9-C10-B11-O12 0°; C10-B11-O12-H25 0°; C10-B11-O13-H26 0°       26.3

CS(=O)(=O)[C@@]1(/N=C\CSc2cscn2)CCCNC1

conformer  shape                                                                                                                                                               ΔE (kJ/mol)
1          C1-S2-C5-N6 -56°; S2-C5-N6-C7 -68°; N6-C7-C8-S9 -150°; C7-C8-S9-C10 85°; C8-S9-C10-C11 156°; S2 on C5 equatorial; N6 on C5 axial; hydrogen bond N18-H···N14 2.30 Å  0.0
2          C1-S2-C5-N6 55°; S2-C5-N6-C7 76°; N6-C7-C8-S9 109°; C7-C8-S9-C10 175°; C8-S9-C10-C11 5°; S2 on C5 equatorial; N6 on C5 axial                                        7.1
3          C1-S2-C5-N6 45°; S2-C5-N6-C7 81°; N6-C7-C8-S9 100°; C7-C8-S9-C10 86°; C8-S9-C10-C11 161°; S2 on C5 axial; N6 on C5 equatorial; hydrogen bond N18-H···O4 2.27 Å      7.4
4          C1-S2-C5-N6 42°; S2-C5-N6-C7 176°; N6-C7-C8-S9 124°; C7-C8-S9-C10 69°; C8-S9-C10-C11 -148°; S2 on C5 axial; N6 on C5 equatorial; hydrogen bond N18-H···O4 2.18 Å    11.5
5          C1-S2-C5-N6 -50°; S2-C5-N6-C7 -174°; N6-C7-C8-S9 115°; C7-C8-S9-C10 159°; C8-S9-C10-C11 143°; S2 on C5 axial; N6 on C5 equatorial                                   18.8

CS(=O)(=O)[C@@]1(/N=C/c2ccccn2)CC[C@@]2(Br)NSC[C@@H]2C1

conformer  shape                                                                                                                                                       ΔE (kJ/mol)
1          C1-S2-C5-N6 -48°; S2-C5-N6-C7 -97°; N6-C7-C8-C9 1°; S2 on C5 axial; N6 on C5 equatorial; Br17 on C16 axial; N18 on C16 equatorial; C20 on C21 equatorial    0.0
2          C1-S2-C5-N6 -47°; S2-C5-N6-C7 -177°; N6-C7-C8-C9 -5°; S2 on C5 axial; N6 on C5 equatorial; Br17 on C16 axial; N18 on C16 equatorial; C20 on C21 equatorial  1.7
3          C1-S2-C5-N6 -46°; S2-C5-N6-C7 -99°; N6-C7-C8-C9 1°; S2 on C5 axial; N6 on C5 equatorial; Br17 on C16 axial; N18 on C16 equatorial; C20 on C21 equatorial    2.3
4          C1-S2-C5-N6 48°; S2-C5-N6-C7 178°; N6-C7-C8-C9 8°; S2 on C5 axial; N6 on C5 equatorial; Br17 on C16 axial; N18 on C16 equatorial; C20 on C21 equatorial     3.1
5          C1-S2-C5-N6 51°; S2-C5-N6-C7 95°; N6-C7-C8-C9 -1°; S2 on C5 axial; N6 on C5 equatorial; Br17 on C16 axial; N18 on C16 equatorial; C20 on C21 equatorial     3.9

CS(=O)(=O)[C@@]1(/N=C/c2ccccn2)CC[C@]2(Br)NSC[C@@H]2C1

conformer  shape                                                                                                                                                     ΔE (kJ/mol)
1          C1-S2-C5-N6 46°; S2-C5-N6-C7 177°; N6-C7-C8-C9 4°; S2 on C5 axial; N6 on C5 equatorial; Br17 on C16 equatorial; N18 on C16 axial; C20 on C21 equatorial   0.0
2          C1-S2-C5-N6 45°; S2-C5-N6-C7 -129°; N6-C7-C8-C9 3°; S2 on C5 axial; N6 on C5 equatorial; Br17 on C16 equatorial; N18 on C16 axial; C20 on C21 equatorial  2.0
3          C1-S2-C5-N6 -57°; S2-C5-N6-C7 -86°; N6-C7-C8-C9 0°                                                                                                        9.5
4          C1-S2-C5-N6 -48°; S2-C5-N6-C7 -72°; N6-C7-C8-C9 -1°                                                                                                       18.6
5          C1-S2-C5-N6 47°; S2-C5-N6-C7 80°; N6-C7-C8-C9 1°                                                                                                          18.8